Proton affinities, calculated (gas phase, 298.15 K, ±0.6 kcal/mol):

C=CCc1cccc(P(C)(C)=O)c1:

ion formed,atom,proton affinity (kcal/mol)
C=CCc1cccc(P(C)(C)=[OH+])c1,O,225.0

CC#Cc1cccc(P(C)(C)=O)c1:

ion formed,atom,proton affinity (kcal/mol)
CC#Cc1cccc(P(C)(C)=[OH+])c1,O,224.1

CC(=O)Cc1cccc(P(C)(C)=O)c1:

ion formed,atom,proton affinity (kcal/mol)
CC(=O)Cc1cccc(P(C)(C)=[OH+])c1,O,226.7
CC(=[OH+])Cc1cccc(P(C)(C)=O)c1,O,204.7

CC(=O)Nc1cccc(P(C)(C)=O)c1:

ion formed,atom,proton affinity (kcal/mol)
CC(=O)Nc1cccc(P(C)(C)=[OH+])c1,O,226.6
CC(=[OH+])Nc1cccc(P(C)(C)=O)c1,O,214.3

CC(=O)c1cccc(P(C)(C)=O)c1:

ion formed,atom,proton affinity (kcal/mol)
CC(=O)c1cccc(P(C)(C)=[OH+])c1,O,221.8
CC(=[OH+])c1cccc(P(C)(C)=O)c1,O,205.2

CC(C)(C)c1cccc(P(C)(C)=O)c1:

ion formed,atom,proton affinity (kcal/mol)
CC(C)(C)c1cccc(P(C)(C)=[OH+])c1,O,225.5

CC(C)c1cccc(P(C)(C)=O)c1:

ion formed,atom,proton affinity (kcal/mol)
CC(C)c1cccc(P(C)(C)=[OH+])c1,O,225.1

CCc1cccc(P(C)(C)=O)c1:

ion formed,atom,proton affinity (kcal/mol)
CCc1cccc(P(C)(C)=[OH+])c1,O,224.9